Electron affinities of radicals, computed (gas phase, 298.15 K, machine-learned potential, ±0.6 kcal/mol):

radical	anion	electron affinity (kcal/mol)
COC(=O)CNS(=O)(=O)c1cccc(C[NH])c1	COC(=O)CNS(=O)(=O)c1cccc(C[NH-])c1	41.2
COC(=O)[CH]NS(=O)(=O)c1cccc(C)c1	COC(=O)[CH-]NS(=O)(=O)c1cccc(C)c1	48.0
COC(=O)[CH]NS(=O)(=O)c1cccc(CN)c1	COC(=O)[CH-]NS(=O)(=O)c1cccc(CN)c1	48.7
COC(=O)[CH]NS(=O)(=O)c1cccc(N(C)C)c1	COC(=O)[CH-]NS(=O)(=O)c1cccc(N(C)C)c1	48.9
COC(=O)[CH]NS(=O)(=O)c1cccc(C2CC2)c1	COC(=O)[CH-]NS(=O)(=O)c1cccc(C2CC2)c1	49.8
COC(=O)[CH]NS(=O)(=O)c1cccc(Br)c1	COC(=O)[CH-]NS(=O)(=O)c1cccc(Br)c1	51.8
COC(=O)[CH]NS(=O)(=O)c1cccc(Cl)c1	COC(=O)[CH-]NS(=O)(=O)c1cccc(Cl)c1	51.8
COC(=O)[CH]NS(=O)(=O)c1cccc(C=O)c1	COC(=O)[CH-]NS(=O)(=O)c1cccc(C=O)c1	54.3
COC(=O)[CH]NS(=O)(=O)c1cccc(C#N)c1	COC(=O)[CH-]NS(=O)(=O)c1cccc(C#N)c1	55.8
COC(=O)[CH]NS(=O)(=O)c1cccc(C(N)=O)c1	COC(=O)[CH-]NS(=O)(=O)c1cccc(C(N)=O)c1	61.8
[CH2]S(=O)(=O)c1cccc(S(=O)(=O)NC)c1	[CH2-]S(=O)(=O)c1cccc(S(=O)(=O)NC)c1	63.6
CNS(=O)(=O)c1cccc([O])c1	CNS(=O)(=O)c1cccc([O-])c1	68.1
C[N]S(=O)(=O)c1ccccc1	C[N-]S(=O)(=O)c1ccccc1	70.2
C[N]S(=O)(=O)c1cccc(O)c1	C[N-]S(=O)(=O)c1cccc(O)c1	71.8
COC(=O)C[N]S(=O)(=O)c1cccc(C)c1	COC(=O)C[N-]S(=O)(=O)c1cccc(C)c1	77.8
COC(=O)C[N]S(=O)(=O)c1cccc(N(C)C)c1	COC(=O)C[N-]S(=O)(=O)c1cccc(N(C)C)c1	78.1
C[N]S(=O)(=O)c1cccc(S(C)(=O)=O)c1	C[N-]S(=O)(=O)c1cccc(S(C)(=O)=O)c1	79.1
COC(=O)C[N]S(=O)(=O)c1cccc(C2CC2)c1	COC(=O)C[N-]S(=O)(=O)c1cccc(C2CC2)c1	80.2
COC(=O)C[N]S(=O)(=O)c1cccc(CN)c1	COC(=O)C[N-]S(=O)(=O)c1cccc(CN)c1	81.8
COC(=O)C[N]S(=O)(=O)c1cccc(Br)c1	COC(=O)C[N-]S(=O)(=O)c1cccc(Br)c1	83.2
COC(=O)C[N]S(=O)(=O)c1cccc(Cl)c1	COC(=O)C[N-]S(=O)(=O)c1cccc(Cl)c1	83.6
COC(=O)CNS(=O)(=O)c1cccc(C([NH])=O)c1	COC(=O)CNS(=O)(=O)c1cccc(C([NH-])=O)c1	83.7
COC(=O)C[N]S(=O)(=O)c1cccc(C=O)c1	COC(=O)C[N-]S(=O)(=O)c1cccc(C=O)c1	85.1
COC(=O)C[N]S(=O)(=O)c1cccc(C(N)=O)c1	COC(=O)C[N-]S(=O)(=O)c1cccc(C(N)=O)c1	86.8
COC(=O)C[N]S(=O)(=O)c1cccc(C#N)c1	COC(=O)C[N-]S(=O)(=O)c1cccc(C#N)c1	87.9